Effects of one substituent, calculated (isolated molecules, 298.15 K, ±0.6 kcal/mol)

**Bond dissociation enthalpy**

| substituent | molecule | product | bond dissociation enthalpy (kcal/mol) |
| --- | --- | --- | --- |
| hydroxymethyl | NCC1CC(=O)N(CO)C1 | NC[C]1CC(=O)N(CO)C1 + [H] | 97.0 |
| bromo | NCC1CC(=O)N(Br)C1 | NC[C]1CC(=O)N(Br)C1 + [H] | 97.5 |
| cyclopropyl | NCC1CC(=O)N(C2CC2)C1 | NC[C]1CC(=O)N(C2CC2)C1 + [H] | 97.0 |
| methoxycarbonyl | COC(=O)N1CC(CN)CC1=O | COC(=O)N1C[C](CN)CC1=O + [H] | 97.1 |
| methoxy | CON1CC(CN)CC1=O | CON1C[C](CN)CC1=O + [H] | 97.5 |
| acetamido | CC(=O)NN1CC(CN)CC1=O | CC(=O)NN1C[C](CN)CC1=O + [H] | 97.3 |
| carbamoyl | NCC1CC(=O)N(C(N)=O)C1 | NC[C]1CC(=O)N(C(N)=O)C1 + [H] | 97.1 |
| H | NCC1CNC(=O)C1 | NC[C]1CNC(=O)C1 + [H] | 96.9 |
| trifluoromethyl | NCC1CC(=O)N(C(F)(F)F)C1 | NC[C]1CC(=O)N(C(F)(F)F)C1 + [H] | 97.4 |
| amino | NCC1CC(=O)N(N)C1 | NC[C]1CC(=O)N(N)C1 + [H] | 97.3 |
| acetoxy | CC(=O)ON1CC(CN)CC1=O | CC(=O)ON1C[C](CN)CC1=O + [H] | 96.9 |
| chloro | NCC1CC(=O)N(Cl)C1 | NC[C]1CC(=O)N(Cl)C1 + [H] | 97.6 |
| methylsulfonyl | CS(=O)(=O)N1CC(CN)CC1=O | CS(=O)(=O)N1C[C](CN)CC1=O + [H] | 97.2 |
| cyano | N#CN1CC(CN)CC1=O | N#CN1C[C](CN)CC1=O + [H] | 97.4 |
| isopropyl | CC(C)N1CC(CN)CC1=O | CC(C)N1C[C](CN)CC1=O + [H] | 97.2 |
| methyl | CN1CC(CN)CC1=O | CN1C[C](CN)CC1=O + [H] | 97.0 |
| formyl | NCC1CC(=O)N(C=O)C1 | NC[C]1CC(=O)N(C=O)C1 + [H] | 97.1 |
| dimethylamino | CN(C)N1CC(CN)CC1=O | CN(C)N1C[C](CN)CC1=O + [H] | 96.9 |
| nitro | NCC1CC(=O)N([N+](=O)[O-])C1 | NC[C]1CC(=O)N([N+](=O)[O-])C1 + [H] | 97.5 |
| carboxy | NCC1CC(=O)N(C(=O)O)C1 | NC[C]1CC(=O)N(C(=O)O)C1 + [H] | 97.1 |

| substituent | molecule | product | bond dissociation enthalpy (kcal/mol) |
| --- | --- | --- | --- |
| benzyl | OCC(Cc1ccccc1)Cc1ccc(F)cc1 | O[CH]C(Cc1ccccc1)Cc1ccc(F)cc1 + [H] | 95.6 |
| amino | NC(CO)Cc1ccc(F)cc1 | NC([CH]O)Cc1ccc(F)cc1 + [H] | 94.4 |
| methoxycarbonyl | COC(=O)C(CO)Cc1ccc(F)cc1 | COC(=O)C([CH]O)Cc1ccc(F)cc1 + [H] | 94.5 |
| H | OCCCc1ccc(F)cc1 | O[CH]CCc1ccc(F)cc1 + [H] | 95.2 |
| chloro | OCC(Cl)Cc1ccc(F)cc1 | O[CH]C(Cl)Cc1ccc(F)cc1 + [H] | 95.9 |
| phenyl | OCC(Cc1ccc(F)cc1)c1ccccc1 | O[CH]C(Cc1ccc(F)cc1)c1ccccc1 + [H] | 94.5 |
| tert-butyl | CC(C)(C)C(CO)Cc1ccc(F)cc1 | CC(C)(C)C([CH]O)Cc1ccc(F)cc1 + [H] | 94.4 |

**Deprotonation enthalpy**

| substituent | molecule | product | deprotonation enthalpy (kcal/mol) |
| --- | --- | --- | --- |
| nitro | O=[N+]([O-])C1CCN(Cc2ccccc2)CC1 | O=[N+]([O-])[C-]1CCN(Cc2ccccc2)CC1 | 354.5 |
| acetyl | CC(=O)C1CCN(Cc2ccccc2)CC1 | CC(=O)[C-]1CCN(Cc2ccccc2)CC1 | 365.0 |
| methylsulfonyl | CS(=O)(=O)C1CCN(Cc2ccccc2)CC1 | CS(=O)(=O)[C-]1CCN(Cc2ccccc2)CC1 | 366.4 |
| carboxy | O=C(O)C1CCN(Cc2ccccc2)CC1 | O=C(O)[C-]1CCN(Cc2ccccc2)CC1 | 365.6 |
| methoxycarbonyl | COC(=O)C1CCN(Cc2ccccc2)CC1 | COC(=O)[C-]1CCN(Cc2ccccc2)CC1 | 368.6 |
| cyano | N#CC1CCN(Cc2ccccc2)CC1 | N#C[C-]1CCN(Cc2ccccc2)CC1 | 372.0 |
| formyl | O=CC1CCN(Cc2ccccc2)CC1 | O=C[C-]1CCN(Cc2ccccc2)CC1 | 360.4 |
| carbamoyl | NC(=O)C1CCN(Cc2ccccc2)CC1 | NC(=O)[C-]1CCN(Cc2ccccc2)CC1 | 371.9 |